Conformers, computed (isolated molecules, atoms numbered as in the SMILES, hydrogens last, ±0.004 eV)

**CC/C=C\CC(=O)O**

conformer: shape | energy above the lowest (eV)
1: C1-C2-C3-C4 -107°; C3-C4-C5-C6 89°; C4-C5-C6-O7 -97°; C5-C6-O8-H18 -177° | 0.000
2: C1-C2-C3-C4 108°; C3-C4-C5-C6 -129°; C4-C5-C6-O7 -9°; C5-C6-O8-H18 179° | 0.008
3: C1-C2-C3-C4 -117°; C3-C4-C5-C6 -132°; C4-C5-C6-O7 -5°; C5-C6-O8-H18 179° | 0.008
4: C1-C2-C3-C4 -115°; C3-C4-C5-C6 -96°; C4-C5-C6-O7 108°; C5-C6-O8-H18 177° | 0.011
5: C1-C2-C3-C4 112°; C3-C4-C5-C6 104°; C4-C5-C6-O7 -112°; C5-C6-O8-H18 -178° | 0.011

**CC/C=C/CC(C)=O**

1: C1-C2-C3-C4 -119°; C3-C4-C5-C6 -114°; C4-C5-C6-C7 82° | 0.000
2: C1-C2-C3-C4 -118°; C3-C4-C5-C6 115°; C4-C5-C6-C7 -82° | 0.002
3: C1-C2-C3-C4 -116°; C3-C4-C5-C6 -126°; C4-C5-C6-C7 166° | 0.008
4: C1-C2-C3-C4 -120°; C3-C4-C5-C6 127°; C4-C5-C6-C7 -166° | 0.011
5: C1-C2-C3-C4 0°; C3-C4-C5-C6 -126°; C4-C5-C6-C7 166° | 0.012

**CC/C=C/CF**

1: C1-C2-C3-C4 2°; C3-C4-C5-F6 122° | 0.000
2: C1-C2-C3-C4 -116°; C3-C4-C5-F6 121° | 0.001

**CC/C=C\CF**

1: C1-C2-C3-C4 -122°; C3-C4-C5-F6 123° | 0.000
2: C1-C2-C3-C4 -112°; C3-C4-C5-F6 -122° | 0.004
3: C1-C2-C3-C4 126°; C3-C4-C5-F6 18° | 0.073
4: C1-C2-C3-C4 -1°; C3-C4-C5-F6 180° | 0.144